## Electron affinities of radicals (computed, gas phase, 298.15 K, ±0.02 eV)

radical: anion | electron affinity (eV)
[CH2]C(=O)OCC(C)(C)C: [CH2-]C(=O)OCC(C)(C)C | 1.808
CC(=O)OCB([O])O: CC(=O)OCB([O-])O | 3.397